# Geometry (calculated, isolated molecules, Å, at the energy minimum)

27
C15H11F
H -3.3344 2.3832 4.1861
C 1.3722 -0.5700 -1.9452
C 2.7500 -0.5592 -2.1877
F 3.0527 -3.2897 -4.5211
H -0.5386 -0.5435 1.3531
H -1.9982 3.3468 2.3538
H -1.8745 -1.5156 3.1907
H -3.2777 -0.0567 4.6139
C 0.5745 -1.5194 -2.5932
C -1.1487 0.0955 1.9766
C -1.1749 1.4641 1.7322
C -1.9039 -0.4500 3.0119
H 0.4194 2.7316 1.0823
C -0.3559 2.1082 0.6308
H -0.9973 2.7841 0.0615
C -2.7225 1.7384 3.5712
H 4.3840 -1.4814 -3.2575
H 0.5365 -3.1810 -3.9724
C 0.2735 1.1666 -0.2895
H 3.3686 0.1725 -1.6891
C 2.5030 -2.4003 -3.6795
C 3.3231 -1.4757 -3.0584
H -0.4897 -1.5290 -2.4090
C 1.1372 -2.4417 -3.4647
C -2.6917 0.3676 3.8112
C 0.7831 0.3742 -1.0464
C -1.9695 2.2802 2.5385

Structure: Fc1ccc(C#CCc2ccccc2)cc1